# Electron affinities of radicals (computed, isolated molecules, 298.15 K, ±1.9 kJ/mol)

| radical | anion | electron affinity (kJ/mol) |
| --- | --- | --- |
| FC(F)C1=N[N]CC1 | FC(F)C1=N[N-]CC1 | 180 |